**Bonds broken and formed (calculated, isolated molecules, 298.15 K, bond dissociation enthalpies in kJ/mol, machine-learned potential, ±2 kJ/mol)**

CCCC(=N)c1ccccc1 + N → CCCN + N=Cc1ccccc1
Broken: C-C in CCCC(=N)c1ccccc1 366.7, N-H in N 448.6
Formed: C-N in CCCN 357.3, C-H in N=Cc1ccccc1 405.7
ΔH = 815.3 - 763.0 = 52.3 kJ/mol

NCCC=CCO + N → NCO + C=CCCN
Broken: C-C in NCCC=CCO 414.1, N-H in N 448.6
Formed: C-N in NCO 368.7, C-H in C=CCCN 464.9
ΔH = 862.7 - 833.6 = 29.1 kJ/mol